Computed conformers (isolated molecules, atoms numbered as in the SMILES, hydrogens last, ±0.004 eV):

CC(C)[C@]12CCC[C@H]1[C@@H](NC(=O)c1cccnc1)CO2:

{"conformer": "1", "shape": "C1-C2-C4-C5 178°; C8-C9-N10-C11 -69°; C9-N10-C11-O12 -5°; N10-C11-C13-C14 -160°", "delta_e_ev": 0.000}
{"conformer": "2", "shape": "C1-C2-C4-C5 -66°; C8-C9-N10-C11 -76°; C9-N10-C11-O12 -2°; N10-C11-C13-C14 157°", "delta_e_ev": 0.020}
{"conformer": "3", "shape": "C1-C2-C4-C5 69°; C8-C9-N10-C11 -95°; C9-N10-C11-O12 1°; N10-C11-C13-C14 163°", "delta_e_ev": 0.037}
{"conformer": "4", "shape": "C1-C2-C4-C5 177°; C8-C9-N10-C11 -164°; C9-N10-C11-O12 2°; N10-C11-C13-C14 158°", "delta_e_ev": 0.039}
{"conformer": "5", "shape": "C1-C2-C4-C5 -179°; C8-C9-N10-C11 -95°; C9-N10-C11-O12 1°; N10-C11-C13-C14 -26°", "delta_e_ev": 0.040}

CC(C)[C@]12CCC[C@@H]1[C@H](NC(=O)c1cccnc1)CO2:

{"conformer": "1", "shape": "C1-C2-C4-C5 53°; C8-C9-N10-C11 175°; C9-N10-C11-O12 4°; N10-C11-C13-C14 158°", "delta_e_ev": 0.000}
{"conformer": "2", "shape": "C1-C2-C4-C5 -69°; C8-C9-N10-C11 179°; C9-N10-C11-O12 1°; N10-C11-C13-C14 -160°", "delta_e_ev": 0.013}
{"conformer": "3", "shape": "C1-C2-C4-C5 -64°; C8-C9-N10-C11 80°; C9-N10-C11-O12 4°; N10-C11-C13-C14 161°", "delta_e_ev": 0.032}
{"conformer": "4", "shape": "C1-C2-C4-C5 -70°; C8-C9-N10-C11 178°; C9-N10-C11-O12 4°; N10-C11-C13-C14 -23°", "delta_e_ev": 0.038}
{"conformer": "5", "shape": "C1-C2-C4-C5 152°; C8-C9-N10-C11 176°; C9-N10-C11-O12 6°; N10-C11-C13-C14 161°", "delta_e_ev": 0.150}

C=CO[C@H](/C=C/N(C)C)Oc1ccccc1:

{"conformer": "1", "shape": "C1-C2-O3-C4 -179°; C2-O3-C4-C5 61°; O3-C4-C5-C6 -137°; C5-C6-N7-C8 -149°; O3-C4-O10-C11 -74°", "delta_e_ev": 0.000}
{"conformer": "2", "shape": "C1-C2-O3-C4 180°; C2-O3-C4-C5 60°; O3-C4-C5-C6 -128°; C5-C6-N7-C8 8°; O3-C4-O10-C11 -74°", "delta_e_ev": 0.000}
{"conformer": "3", "shape": "C1-C2-O3-C4 -172°; C2-O3-C4-C5 66°; O3-C4-C5-C6 21°; C5-C6-N7-C8 149°; O3-C4-O10-C11 -74°", "delta_e_ev": 0.001}
{"conformer": "4", "shape": "C1-C2-O3-C4 -6°; C2-O3-C4-C5 -164°; O3-C4-C5-C6 -127°; C5-C6-N7-C8 -10°; O3-C4-O10-C11 -141°", "delta_e_ev": 0.018}